A relaxed molecule: computed positions (Å); atoms in the order of the SMILES, hydrogens last

**Sc1ccc(-c2ccc(Cl)cc2)s1**

20
Sc1ccc(-c2ccc(Cl)cc2)s1
S -0.778 4.496 -2.066
C -0.638 3.080 -1.042
C -1.064 2.951 0.253
C -0.861 1.646 0.766
C -0.284 0.791 -0.139
C 0.090 -0.613 0.055
C 1.107 -1.205 -0.699
C 1.465 -2.531 -0.502
C 0.804 -3.276 0.465
Cl 1.247 -4.928 0.721
C -0.213 -2.714 1.227
C -0.568 -1.390 1.014
S -0.014 1.591 -1.641
H 0.512 4.856 -2.033
H -1.492 3.771 0.808
H -1.100 1.356 1.778
H 1.637 -0.619 -1.437
H 2.253 -2.982 -1.085
H -0.723 -3.313 1.966
H -1.378 -0.962 1.588

Bonds of each atom but hydrogen, with their lengths:
S1: C2 1.753, H14 1.340
C2: S1 1.753, C3 1.369, S13 1.722
C3: C2 1.369, C4 1.417, H15 1.079
C4: C3 1.417, C5 1.372, H16 1.080
C5: C4 1.372, C6 1.466, S13 1.723
C6: C5 1.466, C7 1.398, C12 1.399
C7: C6 1.398, C8 1.388, H17 1.081
C8: C7 1.388, C9 1.388, H18 1.079
C9: C8 1.388, Cl10 1.729, C11 1.390
Cl10: C9 1.729
C11: C9 1.390, C12 1.387, H19 1.079
C12: C6 1.399, C11 1.387, H20 1.081
S13: C2 1.722, C5 1.723

Angles: S1–C2–C3 127°, S1–C2–S13 122°, C3–C2–S13 111°, C2–C3–C4 113°, C3–C4–C5 113°, C4–C5–C6 128°, C4–C5–S13 111°, C6–C5–S13 121°, C5–C6–C7 121°, C5–C6–C12 120°, C7–C6–C12 118°, C6–C7–C8 121°, C7–C8–C9 119°, C8–C9–Cl10 120°, C8–C9–C11 121°, Cl10–C9–C11 120°, C9–C11–C12 119°, C6–C12–C11 121°, C2–S13–C5 92°